Geometry (calculated, gas phase, Å, at the energy minimum)

CC(=O)/C=C\[C@H](C=O)c1ccc(C(F)(F)F)cc1, C13H11F3O2

Rotational constants (GHz): 0.686, 0.205, 0.174

29
C13H11F3O2
C -0.311 -1.385 0.234
H -2.321 2.794 -3.702
C 1.776 -2.172 1.132
C -1.149 0.955 0.714
F 2.318 -4.462 1.064
H -1.192 -1.542 -0.370
H 1.176 1.003 2.126
H -2.377 1.117 -4.303
C -1.516 1.440 2.101
C 0.637 -2.393 0.368
C 1.026 0.054 1.627
C -0.610 2.067 -0.134
H 2.858 -0.786 2.363
F 3.421 -3.225 2.442
H -0.027 2.810 0.397
C 2.824 -3.238 1.245
C -1.797 1.838 -3.737
C -0.122 -0.156 0.861
C 1.975 -0.948 1.762
H -0.337 3.089 -1.929
O -1.282 2.543 2.529
H 0.486 -3.347 -0.114
H -2.011 0.680 2.731
C -1.568 1.330 -2.339
H -0.840 2.015 -4.228
O -2.005 0.252 -1.975
C -0.783 2.224 -1.454
F 3.791 -3.078 0.329
H -2.040 0.523 0.260

C=C(C)c1cc(B(O)O)n[nH]1, C6H9BN2O2

Rotational constants (GHz): 2.839, 0.573, 0.479

20
C6H9BN2O2
C -0.187 -0.564 -0.490
H -2.733 -3.770 -0.914
C 0.355 0.511 0.187
C 1.962 2.302 0.676
O -2.094 -3.055 -0.935
H 2.281 0.356 -1.829
O -3.037 -2.614 1.180
H -0.215 1.251 2.095
B -2.146 -2.305 0.198
N -0.321 0.570 1.366
H 2.661 2.081 -1.812
N -1.251 -0.381 1.493
H 1.054 1.521 -2.301
C 1.421 1.436 -0.190
H 1.659 2.354 1.713
H 0.097 -0.928 -1.461
H 2.743 2.980 0.363
C -1.181 -1.096 0.361
C 1.883 1.348 -1.615
H -2.952 -1.998 1.913